Reaction enthalpies from bond strengths (calculated, isolated molecules, 298.15 K, bond dissociation enthalpies in kJ/mol, ±1.9 kJ/mol)

NCCOCCl + CCl (chloromethane) → COCCl + NCCCl
Broken: O-C in NCCOCCl 366.3, C-Cl in CCl (chloromethane) 349.7
Formed: O-C in COCCl 351.9, C-Cl in NCCCl 359.6
ΔH = 716.0 - 711.5 = 4.5 kJ/mol

NCCOCF + Cl (hydrogen chloride) → NC(Cl)COCF + [H][H] (hydrogen)
Broken: C-H in NCCOCF 385.2, Cl-H in Cl (hydrogen chloride) 431.1
Formed: C-Cl in NC(Cl)COCF 335.8, H-H in [H][H] (hydrogen) 435.4
ΔH = 816.3 - 771.2 = 45.1 kJ/mol

NCCOCO + BrBr (bromine) → NCBr + OCOCBr
Broken: C-C in NCCOCO 345.4, Br-Br in BrBr (bromine) 192.5
Formed: C-Br in NCBr 285.1, C-Br in OCOCBr 290.8
ΔH = 537.9 - 575.9 = -38.0 kJ/mol